**Calculated electron affinities of radicals (gas phase, 298.15 K, ±0.5 kcal/mol)**

| radical | anion | electron affinity (kcal/mol) |
| --- | --- | --- |
| [O]P(=O)(O)OC(=O)CCl | O=C(CCl)OP(=O)([O-])O | 116.6 |
| C=C[CH]C(=O)N(C)CC=C | C=C[CH-]C(=O)N(C)CC=C | 37.9 |
| [O]c1ncnc(C=O)n1 | O=Cc1ncnc([O-])n1 | 107.1 |